Calculated enthalpies of homolysis of O=C(O)C=CCS (isolated molecules, 298.15 K, machine-learned potential, ±0.4 kcal/mol):

bond: radicals formed | enthalpy of homolysis (kcal/mol)
C-H: O=C(O)[C]=CCS + hydrogen atom, [H] | 112.6
O-H: [O]C(=O)C=CCS + hydrogen atom, [H] | 109.8
C-H: O=C(O)C=[C]CS + hydrogen atom, [H] | 109.0
C-O: O=[C]C=CCS + hydroxyl radical, [OH] | 108.7
C-C: O=[C]O + [CH]=CCS | 105.2
C-C: [CH]=CC(=O)O + [CH2]S | 96.6
S-H: O=C(O)C=CC[S] + hydrogen atom, [H] | 87.8
C-H: O=C(O)C=C[CH]S + hydrogen atom, [H] | 79.5
C-S: [CH2]C=CC(=O)O + sulfanyl radical, [SH] | 58.0